Geometry (computed, gas phase, Å, at the energy minimum)

**C=C(C)/C=C(/CO)C1CC1, C9H14O**

Rotational constants (GHz): 1.878, 0.886, 0.668

24
C9H14O
H 3.672 1.697 0.434
H -1.999 -1.097 -1.872
H 1.482 -1.265 1.047
H -0.618 1.366 -0.636
H 3.604 0.109 1.206
H -3.091 -0.269 0.236
H -1.985 0.597 -2.540
H -1.759 -2.184 0.198
C -1.108 0.413 -0.500
H -0.316 -2.517 1.154
C 1.017 -0.500 0.430
H 2.567 1.400 1.784
C 3.008 0.965 0.886
H 2.587 1.757 -1.661
C 1.877 1.015 -1.322
H -3.073 1.426 -0.426
H -1.217 -0.841 2.594
C -2.610 0.451 -0.408
C 1.939 0.530 -0.076
C -1.038 -1.742 0.887
H 1.138 0.666 -2.029
C -1.964 -0.037 -1.666
O -1.798 -1.353 2.028
C -0.315 -0.586 0.251

**C1=C(c2ccncc2)C1, C8H7N**

Rotational constants (GHz): 4.841, 1.102, 0.903

16
C8H7N
C -0.976 0.800 -0.490
C 1.397 -1.114 1.653
C 1.896 -1.580 -0.519
C 0.361 -0.261 1.289
N 2.161 -1.771 0.779
H 1.624 -1.278 2.699
C -2.077 1.708 -0.016
C 0.887 -0.753 -0.987
H -2.979 1.274 0.402
H 0.718 -0.637 -2.049
C 0.091 -0.071 -0.064
H -1.893 1.510 -2.469
H -0.228 0.246 2.040
H 2.525 -2.119 -1.215
H -1.826 2.689 0.375
C -1.680 1.357 -1.428

**O=C(O)[C@@H]1C[C@@H](C2CC2)CO1, C8H12O3**

Rotational constants (GHz): 2.140, 0.657, 0.594

23
C8H12O3
H -3.523 0.918 -0.047
H 3.038 -0.576 -0.865
C 1.837 -1.965 -1.105
H -2.198 2.997 0.464
H -1.072 2.609 -0.912
C -1.733 2.236 -0.143
O 2.065 -0.423 0.747
H -0.666 -1.862 -0.373
C -0.114 0.223 0.091
O 2.840 -1.214 -1.572
C -1.369 0.930 0.506
H -1.619 0.829 1.556
H 0.056 0.396 -0.977
H -2.388 0.540 -1.419
C 1.123 0.657 0.864
H 1.589 1.560 0.476
C -2.524 0.995 -0.449
H 0.885 0.806 1.920
O 1.339 -2.855 -1.736
H 1.658 -2.432 0.957
C -0.106 -1.282 0.355
H -0.501 -1.485 1.352
C 1.381 -1.602 0.308